## (SnO)4 clusters (±0.5 kcal/mol), computed

| isomer | shape | neighbours per atom | relative energy (kcal/mol) |
| --- | --- | --- | --- |
| A | round | 3.0 | 0 |
| B | compact | 2.5 | 37 |
| C | long | 2.5 | 39 |
| D | flattened | 2.2 | 42 |
| E | compact | 2.2 | 43 |
| F | compact | 2.5 | 61 |
| G | long | 2.2 | 64 |
| H | compact | 2.5 | 75 |

Isomer A (Å):
8
Sn4O4
O      -1.900     -0.629     -0.892
Sn     -2.919      0.776      0.325
Sn      0.057      1.782      1.026
O      -1.416      2.037     -0.479
O      -1.319      0.284      1.627
Sn     -0.625      0.710     -1.931
O       0.635      0.228     -0.295
Sn     -0.511     -1.349      0.540

Neighbours:
O: 4 with 3 Sn
Sn: 4 with 3 O

Isomer B (Å):
O -1.516 -1.587 0.364
Sn 0.014 -1.057 -1.131
Sn -1.160 -1.967 2.289
O -1.623 -0.458 -2.083
O -0.191 -0.293 2.691
O -0.390 0.826 -0.058
Sn -2.480 0.231 -0.429
Sn 0.363 1.335 1.718

Neighbours:
O: 2 with 3 Sn, 2 with 2 Sn
Sn: 2 with 3 O, 2 with 2 O

Isomer C (Å):
O (2.41, -0.42, -0.56); Sn (3.39, 0.97, -1.71); O (1.37, -1.51, 2.31); O (0.58, 0.71, 1.08); O (1.63, 1.80, -1.80); Sn (0.41, 0.37, -1.00); Sn (-0.40, -0.70, 2.22); Sn (2.58, -0.08, 1.52)

Neighbours:
O: 2 with 3 Sn, 2 with 2 Sn
Sn: 2 with 2 O, 2 with 3 O

---

## (ZnSe)2 clusters (machine-learned potential, ±0.05 eV)

| isomer | shape | neighbours per atom | relative energy (eV) |
| --- | --- | --- | --- |
| A | flat | 2.0 | 0.0 |
| B | flat | 1.5 | 1.3 |
| C | flat | 2.5 | 1.9 |
| D | flat | 2.0 | 2.3 |
| E | flat | 1.5 | 2.8 |

Isomer A (Å):
Se (-0.05, -2.05, 1.68); Se (0.62, 0.43, -1.35); Zn (1.32, -0.44, 0.69); Zn (-0.75, -1.18, -0.37)

Neighbours:
Se: 2 with 2 Zn
Zn: 2 with 2 Se

Isomer B (Å):
Se (-0.12, -1.63, 1.39); Se (3.54, -0.57, -1.01); Zn (1.69, -1.10, 0.17); Zn (-1.48, -1.25, -0.47)

Neighbours:
Se: 1 with 2 Zn, 1 with 1 Zn
Zn: 1 with 2 Se, 1 with 1 Se

Isomer C (Å):
Zn (0.32, -1.67, -2.44); Se (1.77, -1.11, -0.53); Se (-0.55, -2.01, -0.16); Zn (0.90, -1.45, 1.75)

Neighbours:
Se: 2 with 1 Se and 2 Zn
Zn: 2 with 2 Se